Geometry (computed, isolated molecules, Å, at the energy minimum)

**CC(=O)O/C=N\C(=O)C[Si](C)(C)C, C8H15NO3Si**

Rotational constants (GHz): 0.981, 0.468, 0.399

28
CC(=O)O/C=N\C(=O)C[Si](C)(C)C C8H15NO3Si
H -2.588 -1.585 -0.231
H 3.045 0.322 0.353
C -2.562 -0.676 1.684
H 2.106 1.785 0.730
H 3.108 0.485 -2.509
H 1.600 -1.932 -1.347
C 1.468 -0.005 1.699
H 0.119 -1.513 -2.212
H 1.687 0.976 -3.430
O 1.777 -1.124 2.030
H -0.264 2.545 -0.890
C 0.685 -1.340 -1.295
C -2.932 -1.804 0.778
H -2.429 -2.711 1.107
H -0.981 1.430 -2.049
C -0.485 1.494 -1.079
H 2.456 2.114 -2.326
O -1.195 -0.495 1.662
C 2.043 0.716 0.526
C 2.186 1.066 -2.464
N 0.552 0.762 2.469
C -0.674 0.495 2.462
H -4.007 -1.939 0.791
O -3.302 -0.003 2.339
H -1.194 1.161 -0.321
H 0.102 -1.713 -0.452
H -1.399 1.022 3.066
Si 1.077 0.469 -1.088

**CC(C)CNS(=O)(=O)CC(N)=O, C6H14N2O3S**

Rotational constants (GHz): 1.128, 0.577, 0.456

26
CC(C)CNS(=O)(=O)CC(N)=O C6H14N2O3S
S -1.087 -1.361 -0.974
H 1.906 1.719 1.081
H -1.452 -0.018 3.168
N 1.047 -0.896 -3.311
C 0.274 0.117 -2.853
H -0.049 -1.015 2.797
H -0.277 1.984 2.279
N -0.167 -0.609 0.129
O -2.420 -1.420 -0.479
H 0.069 0.248 4.024
C 0.071 0.988 1.994
H -1.669 0.654 0.766
C -0.368 -0.007 3.059
H 0.796 -1.846 -3.095
H 1.998 0.046 1.656
O 0.632 1.278 -2.809
H -1.653 -0.847 -3.169
C 1.590 1.036 1.871
C -0.587 0.698 0.648
H -1.674 0.605 -2.136
H 0.815 -0.695 -0.093
H 2.002 -0.681 -3.536
C -1.118 -0.290 -2.400
O -0.377 -2.545 -1.355
H 2.040 1.367 2.805
H -0.342 1.490 -0.066

**CN[C@@H](C)CSc1c(CO)ccc2nnsc12, C11H15N3OS2**

Rotational constants (GHz): 0.569, 0.323, 0.251

32
CN[C@@H](C)CSc1c(CO)ccc2nnsc12 C11H15N3OS2
H -1.674 1.821 -1.832
H -0.890 1.895 0.365
C 2.695 0.731 -2.427
C -0.693 2.211 -1.552
S 1.259 -2.788 -1.742
H -0.569 1.204 2.422
H -2.581 -0.148 3.058
C -0.327 -0.598 1.542
H 1.801 2.664 -2.364
C -2.456 0.497 2.183
H 0.567 -2.243 2.631
C 1.189 -1.084 -1.825
H -0.972 -1.707 3.302
H -0.487 3.080 -2.174
C -0.049 -1.367 2.832
N -1.073 0.648 1.742
H -1.976 -1.870 0.938
C 1.651 1.603 -2.218
H -0.396 -2.403 0.401
C 0.372 1.169 -1.801
C 0.135 -0.186 -1.583
C 2.453 -0.634 -2.230
N 3.372 -1.645 -2.430
N 2.910 -2.808 -2.218
H 0.633 -0.303 1.107
H -2.848 1.483 2.425
H 0.485 -0.737 3.543
H 3.671 1.066 -2.744
C -1.018 -1.521 0.549
O -0.683 2.656 -0.214
H -3.057 0.100 1.367
S -1.444 -0.785 -1.054

**C#Cc1nc(SC)c[nH]1, C6H6N2S**

Rotational constants (GHz): 3.601, 0.788, 0.671

15
C#Cc1nc(SC)c[nH]1 C6H6N2S
H 2.972 -1.772 2.153
C -1.915 1.787 -0.083
S 2.378 -1.058 -0.011
C 2.045 -1.389 1.731
C 0.827 -0.399 -0.471
H -1.719 0.157 -2.255
N -0.980 0.112 -1.578
C -2.786 2.577 0.187
C -0.910 0.849 -0.434
H -3.540 3.279 0.441
C 0.120 -0.703 -1.608
H 0.305 -1.407 -2.398
H 1.763 -0.470 2.234
H 1.261 -2.134 1.836
N 0.179 0.569 0.256

**C=COc1ccc(N)c(N)c1C(C)=O, C10H12N2O2**

Rotational constants (GHz): 1.011, 0.562, 0.368

26
C=COc1ccc(N)c(N)c1C(C)=O C10H12N2O2
C 0.165 0.514 -0.559
H -1.409 -1.210 1.935
C -0.863 0.454 -1.528
H 0.095 1.504 -2.960
O 1.572 1.857 -1.894
N -0.792 1.071 -2.752
N -3.012 -0.334 -2.286
H 1.831 0.243 4.092
H -1.254 0.576 -3.498
C -2.220 -0.875 -0.034
H 2.784 -0.254 0.120
C -1.237 -0.791 0.956
C -0.074 -0.101 0.690
C -2.054 -0.259 -1.253
H -3.145 -1.397 0.176
H 0.823 -1.937 2.155
H 3.568 1.083 -0.771
H -3.236 0.582 -2.654
H 2.753 1.368 0.781
C 1.075 -0.958 2.541
O 0.869 0.078 1.674
C 1.604 -0.752 3.742
H -3.861 -0.786 -1.981
C 1.472 1.122 -0.918
C 2.727 0.799 -0.146
H 1.820 -1.597 4.375

**O=C(O)[C@@H](CC1CC1)c1ccc(C(F)(F)F)cc1, C13H13F3O2**

Rotational constants (GHz): 0.883, 0.175, 0.165

31
O=C(O)[C@@H](CC1CC1)c1ccc(C(F)(F)F)cc1 C13H13F3O2
C 0.092 -0.658 -1.800
H 0.743 3.900 1.795
H -3.616 -1.147 0.972
C -0.028 -0.632 -0.413
C 1.649 -2.480 -1.654
H -0.472 0.045 -2.398
C 0.927 -1.577 -2.423
H -1.737 2.160 2.359
F 2.954 -3.101 -3.511
C 2.508 -3.512 -2.320
H -0.660 4.335 2.869
H 2.098 -3.175 0.326
H 0.687 1.792 0.504
C 0.699 -1.549 0.349
H 0.376 0.809 1.930
O -3.037 -0.650 0.380
C -0.950 2.476 1.688
H 0.603 -1.546 1.426
H -2.217 4.134 0.899
C -0.312 3.796 2.002
C -0.105 1.366 1.125
C -0.913 0.396 0.261
O -1.814 -0.629 2.256
H 1.018 -1.589 -3.499
C 1.535 -2.470 -0.267
C -1.943 -0.331 1.097
H -1.447 0.950 -0.511
F 3.577 -3.827 -1.580
C -1.245 3.672 0.827
F 1.835 -4.653 -2.531
H -0.804 3.692 -0.160